Relaxed molecules, computed positions (Å). Atoms in the order of the SMILES, hydrogens last

atom x y z
C1 0.658 -1.759 1.692
C2 -0.619 -2.139 1.703
C3 -1.788 -1.268 1.342
C4 -1.439 0.172 1.096
C5 -2.264 0.992 0.153
C6 -0.867 0.572 -0.241
C7 0.206 1.577 -0.293
C8 1.254 1.524 -1.115
O9 1.395 0.535 -2.042
C10 2.718 0.397 -2.527
H11 1.443 -2.453 1.960
H12 0.953 -0.758 1.407
H13 -0.860 -3.158 1.984
H14 -2.270 -1.676 0.448
H15 -2.538 -1.336 2.136
H16 -1.027 0.699 1.949
H17 -2.420 2.035 0.382
H18 -3.090 0.506 -0.346
H19 -0.790 -0.221 -0.971
H20 0.152 2.421 0.383
H21 2.030 2.283 -1.113
H22 2.689 -0.353 -3.311
H23 3.081 1.340 -2.942
H24 3.392 0.069 -1.734

Bonds of each atom but hydrogen, with their lengths:
C1: C2 1.332, H11 1.082, H12 1.082
C2: C1 1.332, C3 1.502, H13 1.084
C3: C2 1.502, C4 1.502, H14 1.095, H15 1.094
C4: C3 1.502, C5 1.497, C6 1.508, H16 1.084
C5: C4 1.497, C6 1.511, H17 1.079, H18 1.080
C6: C4 1.508, C5 1.511, C7 1.471, H19 1.081
C7: C6 1.471, C8 1.333, H20 1.083
C8: C7 1.333, O9 1.363, H21 1.085
O9: C8 1.363, C10 1.416
C10: O9 1.416, H22 1.085, H23 1.092, H24 1.091

Double bonds: C1=C2, C7=C8

SMILES: C=CC[C@@H]1C[C@H]1/C=C\OC

---

atom x y z
C1 0.368 2.082 -1.934
C2 0.780 1.244 -0.772
O3 0.529 1.472 0.389
O4 1.449 0.144 -1.161
C5 1.783 -0.756 -0.114
C6 0.586 -1.300 0.631
O7 0.688 -1.869 1.684
O8 -0.579 -1.098 -0.016
P9 -1.975 -0.897 0.822
O10 -3.059 -0.666 -0.101
O11 -2.113 -2.161 1.726
O12 -1.580 0.233 1.836
H13 1.116 2.051 -2.721
H14 -0.560 1.667 -2.328
H15 0.189 3.099 -1.604
H16 2.310 -1.579 -0.589
H17 2.429 -0.283 0.623
H18 -1.284 -2.344 2.191
H19 -1.079 0.960 1.438

Bonds of each atom but hydrogen, with their lengths:
C1: C2 1.491, H13 1.086, H14 1.090, H15 1.084
C2: C1 1.491, O3 1.210, O4 1.345
O3: C2 1.210
O4: C2 1.345, C5 1.420
C5: O4 1.420, C6 1.511, H16 1.087, H17 1.088
C6: C5 1.511, O7 1.201, O8 1.348
O7: C6 1.201
O8: C6 1.348, P9 1.641
P9: O8 1.641, O10 1.442, O11 1.560, O12 1.569
O10: P9 1.442
O11: P9 1.560, H18 0.968
O12: P9 1.569, H19 0.968

Double bonds: C2=O3, C6=O7, P9=O10

SMILES: CC(=O)OCC(=O)OP(=O)(O)O